Calculated conformers (isolated molecules, atoms numbered as in the SMILES, hydrogens last, from a machine-learned potential, ±0.1 kcal/mol):

Nc1cc2cocc2c(OC(F)(F)F)c1N:

conformer,shape,relative energy (kcal/mol)
1,H17-N1-C2-C3 135°; C8-C9-O10-C11 -87°; C9-O10-C11-F12 -178°; C9-C15-N16-H22 140°,0.00
2,H17-N1-C2-C3 -10°; C8-C9-O10-C11 -86°; C9-O10-C11-F12 -180°; C9-C15-N16-H22 -11°,0.31

Nc1cc[nH]c1NC(=O)Nc1c(/C=N/O)cnc2sccc12:

conformer,shape,relative energy (kcal/mol)
1,H23-N1-C2-C3 62°; N5-C6-N7-C8 -1°; C6-N7-C8-O9 -3°; N7-C8-N10-C11 -178°; C8-N10-C11-C12 137°; hydrogen bond N5-H···O9 2.09 Å; hydrogen bond N10-H···N14 1.90 Å,0.00
2,H23-N1-C2-C3 58°; N5-C6-N7-C8 5°; C6-N7-C8-O9 -7°; N7-C8-N10-C11 -3°; C8-N10-C11-C12 132°; hydrogen bond N5-H···O9 2.08 Å; hydrogen bond N10-H···N14 1.99 Å,0.76
3,H23-N1-C2-C3 58°; N5-C6-N7-C8 7°; C6-N7-C8-O9 -10°; N7-C8-N10-C11 -6°; C8-N10-C11-C12 134°; hydrogen bond N5-H···O9 2.09 Å; hydrogen bond N10-H···N14 1.99 Å,0.76

Nc1cc[nH]c1NC(=O)Nc1c(/C=N\O)cnc2sccc12:

conformer,shape,relative energy (kcal/mol)
1,H23-N1-C2-C3 -63°; N5-C6-N7-C8 8°; C6-N7-C8-O9 -9°; N7-C8-N10-C11 -8°; C8-N10-C11-C12 129°; hydrogen bond N5-H···O9 2.09 Å; hydrogen bond N10-H···O15 1.92 Å,0.00
2,H23-N1-C2-C3 59°; N5-C6-N7-C8 -1°; C6-N7-C8-O9 -1°; N7-C8-N10-C11 -179°; C8-N10-C11-C12 130°; hydrogen bond N5-H···O9 2.09 Å; hydrogen bond N10-H···O15 1.86 Å,0.32
3,H23-N1-C2-C3 58°; N5-C6-N7-C8 8°; C6-N7-C8-O9 -10°; N7-C8-N10-C11 -9°; C8-N10-C11-C12 130°; hydrogen bond N5-H···O9 2.10 Å,2.12
4,H23-N1-C2-C3 -60°; N5-C6-N7-C8 3°; C6-N7-C8-O9 1°; N7-C8-N10-C11 179°; C8-N10-C11-C12 -131°; hydrogen bond N5-H···O9 2.10 Å,3.26

Nc1ccc(B(O)O)c(NO[C@@](O)(CF)c2[nH]nnc2S)c1:

conformer,shape,relative energy (kcal/mol)
1,H23-N1-C2-C3 152°; C4-C5-B6-O7 36°; C5-B6-O7-H27 7°; C5-B6-O8-H28 180°; C5-C9-N10-O11 -140°; hydrogen bond O13-H···O8 2.05 Å,0.00
2,H23-N1-C2-C3 -25°; C4-C5-B6-O7 164°; C5-B6-O7-H27 179°; C5-B6-O8-H28 -5°; C5-C9-N10-O11 146°; hydrogen bond N10-H···O7 1.95 Å,0.17
3,H23-N1-C2-C3 -25°; C4-C5-B6-O7 -18°; C5-B6-O7-H27 -6°; C5-B6-O8-H28 180°; C5-C9-N10-O11 154°; hydrogen bond N10-H···O8 1.97 Å,2.45
4,H23-N1-C2-C3 24°; C4-C5-B6-O7 -17°; C5-B6-O7-H27 -6°; C5-B6-O8-H28 179°; C5-C9-N10-O11 153°; hydrogen bond N10-H···O8 1.94 Å,7.71

Nc1ccc(C#CO)cc1C[C@@H](O)c1ccccc1:

conformer,shape,relative energy (kcal/mol)
1,H20-N1-C2-C3 -17°; C9-C10-C11-C12 87°; C10-C11-C12-O13 -59°; C11-C12-O13-H29 45°; C11-C12-C14-C15 -95°,0.00
2,H20-N1-C2-C3 -142°; C9-C10-C11-C12 86°; C10-C11-C12-O13 -66°; C11-C12-O13-H29 175°; C11-C12-C14-C15 93°,0.36
3,H20-N1-C2-C3 -15°; C9-C10-C11-C12 85°; C10-C11-C12-O13 -66°; C11-C12-O13-H29 175°; C11-C12-C14-C15 92°,0.47
4,H20-N1-C2-C3 153°; C9-C10-C11-C12 101°; C10-C11-C12-O13 173°; C11-C12-O13-H29 175°; C11-C12-C14-C15 96°,0.60
5,H20-N1-C2-C3 -152°; C9-C10-C11-C12 -100°; C10-C11-C12-O13 61°; C11-C12-O13-H29 -52°; C11-C12-C14-C15 -92°,1.14

Nc1ccc(C(=O)C(F)F)nn1:

conformer,shape,relative energy (kcal/mol)
1,H13-N1-C2-C3 23°; C4-C5-C6-O7 8°; C5-C6-C8-F9 74°,0.00
2,H13-N1-C2-C3 -168°; C4-C5-C6-O7 -1°; C5-C6-C8-F9 61°,1.63
3,H13-N1-C2-C3 -23°; C4-C5-C6-O7 175°; C5-C6-C8-F9 62°,4.22
4,H13-N1-C2-C3 -168°; C4-C5-C6-O7 177°; C5-C6-C8-F9 61°,6.86

17
Nc1ccc(C(=O)C(F)F)nn1 conformer 1, 0.00 kcal/mol
N 2.2957 1.3322 -2.0833
C 1.4176 0.6960 -1.2576
C 1.4779 -0.6972 -1.0511
C 0.5884 -1.2330 -0.1650
C -0.3078 -0.3512 0.4573
C -1.2967 -0.8525 1.4412
O -1.2779 -1.9858 1.8562
C -2.3808 0.1390 1.8902
F -3.2618 0.2649 0.8635
F -3.0403 -0.3685 2.9445
N -0.3213 0.9549 0.2222
N 0.5372 1.4879 -0.6341
H 2.7485 0.7977 -2.8005
H 2.0578 2.2812 -2.3139
H 2.2044 -1.3015 -1.5758
H 0.5519 -2.2867 0.0679
H -1.9928 1.1225 2.1384

17
Nc1ccc(C(=O)C(F)F)nn1 conformer 2, 1.63 kcal/mol
N 2.7503 0.7755 -1.8043
C 1.6461 0.3600 -1.1225
C 1.0238 -0.8713 -1.4053
C -0.1051 -1.1708 -0.6978
C -0.5452 -0.2277 0.2433
C -1.7636 -0.5017 1.0388
O -2.4153 -1.5123 0.8844
C -2.2352 0.4983 2.1004
F -2.5254 1.6910 1.5396
F -1.2809 0.6815 3.0376
N 0.0831 0.9206 0.4693
N 1.1802 1.2194 -0.2065
H 3.2239 1.5702 -1.4117
H 3.3243 0.0861 -2.2516
H 1.4287 -1.5357 -2.1553
H -0.6596 -2.0867 -0.8366
H -3.1303 0.1037 2.5783

17
Nc1ccc(C(=O)C(F)F)nn1 conformer 3, 4.22 kcal/mol
N -3.0618 0.5132 1.5563
C -1.9245 0.2831 0.8403
C -0.6612 0.2214 1.4459
C 0.4159 0.0274 0.6227
C 0.1728 -0.0927 -0.7530
C 1.2552 -0.3192 -1.7519
O 1.0635 -0.5132 -2.9273
C 2.7105 -0.3102 -1.2719
F 2.9157 -1.3043 -0.3688
F 3.0010 0.8624 -0.6535
N -1.0546 -0.0188 -1.2702
N -2.0973 0.1646 -0.4862
H -3.0612 0.2940 2.5346
H -3.9199 0.3466 1.0599
H -0.5510 0.3267 2.5157
H 1.4156 -0.0319 1.0228
H 3.3813 -0.4491 -2.1155

17
Nc1ccc(C(=O)C(F)F)nn1 conformer 4, 6.86 kcal/mol
N -0.9582 -2.4969 -2.2320
C -0.7044 -1.4981 -1.3390
C 0.5707 -0.9349 -1.1903
C 0.7178 0.0274 -0.2260
C -0.4079 0.3713 0.5360
C -0.3778 1.3881 1.6307
O -1.3451 1.7235 2.2602
C 0.9950 1.9962 1.9764
F 1.4856 2.6450 0.8807
F 0.8642 2.8910 2.9603
N -1.5961 -0.2050 0.3456
N -1.7500 -1.1263 -0.5829
H -1.9322 -2.6924 -2.3870
H -0.3528 -2.5910 -3.0258
H 1.3956 -1.2517 -1.8122
H 1.6710 0.5102 -0.0749
H 1.7248 1.2435 2.2801